# Acidities of COC(=O)C1CCC(C#N)(NS(=O)(=O)c2cc(O)ncn2)C1 (computed, gas phase, 298.15 K, ±0.7 kcal/mol)

| ion formed | atom | deprotonation enthalpy (kcal/mol) |
| --- | --- | --- |
| COC(=O)C1CCC(C#N)(NS(=O)(=O)c2cc([O-])ncn2)C1 | O | 319.4 |
| COC(=O)C1CCC(C#N)([N-]S(=O)(=O)c2cc(O)ncn2)C1 | N | 327.5 |
| COC(=O)[C-]1CCC(C#N)(NS(=O)(=O)c2cc(O)ncn2)C1 | C | 355.7 |